**Heats of reaction, calculated (gas phase, 298.15 K, from a machine-learned potential, ±2 kJ/mol)**

reaction: heat of reaction (kJ/mol); Gibbs energy of reaction (kJ/mol); log10 K
OCPCCF + chlorine (ClCl) ⇌ OCPCC(F)Cl + hydrogen chloride (Cl): -128.1; -128.0; 22.4
OCPCCF + methane (C) ⇌ CCPCO + fluoromethane (CF): 28.2; 20.1; -3.5
OCPCCF + chlorine (ClCl) ⇌ OCPC(Cl)CF + hydrogen chloride (Cl): -111.2; -109.5; 19.2
OCPCCF ⇌ O=CPCCF + hydrogen ([H][H]): 75.2; 37.2; -6.5